**Proton affinities of C#CCS(=O)(=O)NC[N+](=O)[O-] (calculated, gas phase, 298.15 K, ±2 kJ/mol)**

ion formed: atom, proton affinity (kJ/mol)
- C#CCS(=O)(=[OH+])NC[N+](=O)[O-]: O, 777